**Calculated bond dissociation enthalpies of C#Cc1ccoc1 (gas phase, 298.15 K, from a machine-learned potential, ±1.8 kJ/mol)**

bond: radicals formed; bond dissociation enthalpy (kJ/mol)
C-C: [C]#C + [c]1ccoc1; 613
C-H: [C]#Cc1ccoc1 + [H]; 542
C-H: C#Cc1[c]coc1 + [H]; 506
C-H: C#Cc1c[c]oc1 + [H]; 503
C-H: C#Cc1[c]occ1 + [H]; 505